Enthalpies of isomers (calculated, isolated molecules, 298.15 K):

**C11H13NO3 (±0.7 kcal/mol)**

isomer: relative enthalpy (kcal/mol)
CC(=O)[C@@H](CO)NC(=O)c1ccccc1: 0.0
C=C[C@@H](C[C@H](C=C)[N+](=O)[O-])c1ccco1: 111.7
CC(=O)C[C@@H](O)C(=O)Cc1ccncc1: 14.3

**C4H7NO (±0.16 kcal/mol)**

C1N[C@@H]1[C@H]1CO1: 0.6
C1N[C@@H]1[C@@H]1CO1: 0.0

**C13H14O4 (±0.3 kcal/mol)**

CC(=O)OC/C=C\c1cccc(OC(C)=O)c1: 1.5
CC(=O)OC/C=C/c1cccc(OC(C)=O)c1: 0.0

**C14H18N2O2 (±0.8 kcal/mol)**

CN(/C=C/C1CCC1)Cc1ccc([N+](=O)[O-])cc1: 93.1
C[C@@H](CN(C)C)OC(=O)Cc1ccc(C#N)cc1: 0.0
C=C[C@@H](N/C=C\NC(C)=O)c1ccc(OC)cc1: 23.1
C=C[C@@H](N/C=C/c1ccc(OC)cc1)NC(C)=O: 19.8